Computed deprotonation enthalpies of O=C1OC([N+](=O)[O-])CC1Cl (isolated molecules, 298.15 K, machine-learned potential, ±2 kJ/mol):

ion formed,atom,deprotonation enthalpy (kJ/mol)
O=C1OC([N+](=O)[O-])C[C-]1Cl,C,1440.6
O=C1O[C-]([N+](=O)[O-])CC1Cl,C,1446.4